Electron affinities of radicals (calculated, isolated molecules, 298.15 K, ±2 kJ/mol):

| radical | anion | electron affinity (kJ/mol) |
| --- | --- | --- |
| [CH2]C(=O)OC(CC1CC1)N(C)C | [CH2-]C(=O)OC(CC1CC1)N(C)C | 179 |
| [CH2]C(=O)OC(CC(C)C)C(C)C | [CH2-]C(=O)OC(CC(C)C)C(C)C | 183 |
| [CH2]C(=O)OC(CC(F)(F)F)c1cccs1 | [CH2-]C(=O)OC(CC(F)(F)F)c1cccs1 | 209 |
| [CH2]C(=O)OC(CC1CC1)C(F)(F)F | [CH2-]C(=O)OC(CC1CC1)C(F)(F)F | 212 |
| [CH2]C(=O)OC(CC(C)(C)C)Oc1ccccc1 | [CH2-]C(=O)OC(CC(C)(C)C)Oc1ccccc1 | 224 |
| [CH2]C(=O)OC(CC(N)=O)C1CCC1 | [CH2-]C(=O)OC(CC(N)=O)C1CCC1 | 232 |
| CC(=O)OC(CC([NH])=O)C1CCC1 | CC(=O)OC(CC([NH-])=O)C1CCC1 | 299 |